Calculated geometry and vibrations of CS(=O)(=O)CC(=O)N[C@H]1Cc2[nH]nc(F)c2S1, C8H10FN3O3S2 (gas phase, Å, at the energy minimum):

27
CS(=O)(=O)CC(=O)N[C@H]1Cc2[nH]nc(F)c2S1
H -0.9046 0.1997 3.4267
O -0.6434 2.9738 2.6143
N 0.5154 -1.1043 0.8086
N 2.5652 0.6093 -3.2929
F 4.4082 -0.6316 -2.7593
C 0.3656 -1.9378 -0.3708
H 1.3377 -0.5253 0.8563
S 2.0184 -2.5519 -0.8771
C 0.9874 -0.5153 -2.1656
N 1.2492 0.5215 -2.9811
H -0.2651 -2.7828 -0.1126
C 3.1109 -0.4091 -2.6602
C -0.3745 0.3852 2.4959
H -0.7262 -1.7842 -2.2477
H 0.6326 1.2492 -3.2898
H -3.0700 1.6793 2.8938
S -1.0225 1.8863 1.7655
O -1.6703 -1.2774 1.3772
C 2.1777 -1.1561 -1.9282
H -3.0337 0.7419 1.3633
O -0.6293 1.8782 0.3832
C -0.5771 -0.7548 1.5236
C -2.7691 1.6763 1.8502
C -0.2223 -1.1190 -1.5434
H 0.6707 0.6123 2.7013
H -3.1913 2.5322 1.3287
H -0.9396 -0.3955 -1.1602

Frequencies (harmonic, cm-1): 17, 32, 47, 68, 75, 141, 170, 188, 200, 208, 227, 253, 271, 318, 361, 368, 388, 422, 459, 465, 486, 504, 510, 548, 576, 623, 656, 669, 685, 695, 741, 771, 815, 832, 896, 924, 983, 989, 995, 1006, 1066, 1085, 1118, 1125, 1181, 1192, 1206, 1227, 1241, 1277, 1305, 1350, 1356, 1365, 1378, 1434, 1451, 1458, 1469, 1476, 1537, 1552, 1563, 1596, 1736, 3048, 3062, 3084, 3121, 3139, 3157, 3170, 3180, 3617, 3686
Zero-point energy: 122.4 kcal/mol
Entropy at 298.15 K (vibrations below 60 cm^-1 counted as 60): 538.8 J/(mol K)
Rotational constants (GHz): 0.719, 0.224, 0.197